Calculated reaction energies (isolated molecules, 298.15 K, ±0.6 to 1.3 kcal/mol)

{"reaction": "Cc1ncn(CO)n1 + ClCl = Cc1ncn(C(O)Cl)n1 + Cl", "delta_h_kcal_per_mol": -29.9, "gibbs_energy_of_reaction_kcal_per_mol": -29.1}
{"reaction": "Cc1ncn(CO)n1 + ClCl = Cc1nc(Cl)n(CO)n1 + Cl", "delta_h_kcal_per_mol": -26.7, "gibbs_energy_of_reaction_kcal_per_mol": -26.2}
{"reaction": "Cc1ncn(CO)n1 + ClCl = OCn1cnc(CCl)n1 + Cl", "delta_h_kcal_per_mol": -24.9, "gibbs_energy_of_reaction_kcal_per_mol": -24.2}
{"reaction": "Cc1ncn(CO)n1 + O[N+](=O)[O-] = Cc1nc([N+](=O)[O-])n(CO)n1 + O", "delta_h_kcal_per_mol": -22.1, "gibbs_energy_of_reaction_kcal_per_mol": -20.1}
{"reaction": "Cc1ncnc(Br)n1 + ClCl = ClCc1ncnc(Br)n1 + Cl", "delta_h_kcal_per_mol": -23.4, "gibbs_energy_of_reaction_kcal_per_mol": -22.4}
{"reaction": "Cc1ncnc(Br)n1 + O[N+](=O)[O-] = Cc1nc(Br)nc([N+](=O)[O-])n1 + O", "delta_h_kcal_per_mol": -21.6, "gibbs_energy_of_reaction_kcal_per_mol": -20.3}
{"reaction": "Cc1ncnc(Br)n1 + Cl = Cc1ncnc(Cl)n1 + Br", "delta_h_kcal_per_mol": 0.0, "gibbs_energy_of_reaction_kcal_per_mol": 0.0}
{"reaction": "Cc1ncnc(Br)n1 + ClCl = Cc1nc(Cl)nc(Br)n1 + Cl", "delta_h_kcal_per_mol": -29.6, "gibbs_energy_of_reaction_kcal_per_mol": -29.0}
{"reaction": "Cc1ncnc(COP(C)C)c1N(C)c1nc2ncccc2o1 + C = COP(C)C + Cc1ncnc(C)c1N(C)c1nc2ncccc2o1", "delta_h_kcal_per_mol": 6.3, "gibbs_energy_of_reaction_kcal_per_mol": 1.5}
{"reaction": "Cc1ncnc(COP(C)C)c1N(C)c1nc2ncccc2o1 + O[N+](=O)[O-] = Cc1nc([N+](=O)[O-])nc(COP(C)C)c1N(C)c1nc2ncccc2o1 + O", "delta_h_kcal_per_mol": -25.1, "gibbs_energy_of_reaction_kcal_per_mol": -23.5}
{"reaction": "Cc1ncnc(COP(C)C)c1N(C)c1nc2ncccc2o1 + ClCl = Cc1ncnc(COP(C)CCl)c1N(C)c1nc2ncccc2o1 + Cl", "delta_h_kcal_per_mol": -25.4, "gibbs_energy_of_reaction_kcal_per_mol": -24.2}
{"reaction": "Cc1ncnc(COP(C)C)c1N(C)c1nc2ncccc2o1 + ClCl = Cc1ncnc(COP(C)C)c1N(C)c1nc2ncc(Cl)cc2o1 + Cl", "delta_h_kcal_per_mol": -27.7, "gibbs_energy_of_reaction_kcal_per_mol": -26.8}
{"reaction": "Cc1ncnc(NO)n1 + ClCl = ONc1ncnc(CCl)n1 + Cl", "delta_h_kcal_per_mol": -23.9, "gibbs_energy_of_reaction_kcal_per_mol": -23.0}
{"reaction": "Cc1ncnc(NO)n1 + O[N+](=O)[O-] = Cc1nc(NO)nc([N+](=O)[O-])n1 + O", "delta_h_kcal_per_mol": -24.1, "gibbs_energy_of_reaction_kcal_per_mol": -23.0}
{"reaction": "Cc1ncnc(NO)n1 + ClCl = Cc1nc(Cl)nc(NO)n1 + Cl", "delta_h_kcal_per_mol": -30.4, "gibbs_energy_of_reaction_kcal_per_mol": -29.9}
{"reaction": "Cc1ncncc1C(C)(C)C + ClCl = CC(C)(C)c1cncnc1CCl + Cl", "delta_h_kcal_per_mol": -25.5, "gibbs_energy_of_reaction_kcal_per_mol": -24.7}
{"reaction": "Cc1ncncc1C(C)(C)C + ClCl = Cc1nc(Cl)ncc1C(C)(C)C + Cl", "delta_h_kcal_per_mol": -30.4, "gibbs_energy_of_reaction_kcal_per_mol": -29.9}
{"reaction": "Cc1ncncc1C(C)(C)C + C = CC + Cc1ncncc1C(C)C", "delta_h_kcal_per_mol": 0.6, "gibbs_energy_of_reaction_kcal_per_mol": -1.2}
{"reaction": "Cc1ncncc1C(C)(C)C + C = CC(C)C + Cc1cncnc1C", "delta_h_kcal_per_mol": -1.6, "gibbs_energy_of_reaction_kcal_per_mol": -4.4}
{"reaction": "Cc1ncncc1Cl + ClCl = Cc1ncnc(Cl)c1Cl + Cl", "delta_h_kcal_per_mol": -29.0, "gibbs_energy_of_reaction_kcal_per_mol": -28.3}
{"reaction": "Cc1ncncc1Cl + O[N+](=O)[O-] = Cc1ncnc([N+](=O)[O-])c1Cl + O", "delta_h_kcal_per_mol": -22.2, "gibbs_energy_of_reaction_kcal_per_mol": -21.2}
{"reaction": "Cc1ncncc1Cl + ClCl = ClCc1ncncc1Cl + Cl", "delta_h_kcal_per_mol": -24.3, "gibbs_energy_of_reaction_kcal_per_mol": -23.6}
{"reaction": "Cc1ncncc1Cl + O[N+](=O)[O-] = Cc1nc([N+](=O)[O-])ncc1Cl + O", "delta_h_kcal_per_mol": -23.7, "gibbs_energy_of_reaction_kcal_per_mol": -22.5}
{"reaction": "Cc1ncncn1 + O[N+](=O)[O-] = Cc1ncnc([N+](=O)[O-])n1 + O", "delta_h_kcal_per_mol": -22.9, "gibbs_energy_of_reaction_kcal_per_mol": -21.7}
{"reaction": "Cc1ncncn1 + ClCl = ClCc1ncncn1 + Cl", "delta_h_kcal_per_mol": -23.9, "gibbs_energy_of_reaction_kcal_per_mol": -23.1}
{"reaction": "Cc1ncncn1 + ClCl = Cc1ncnc(Cl)n1 + Cl", "delta_h_kcal_per_mol": -30.1, "gibbs_energy_of_reaction_kcal_per_mol": -29.6}
{"reaction": "Cc1ncnnc1C(=O)Nc1cc(Cl)ccc1Br + O[N+](=O)[O-] = Cc1ncnnc1C(=O)Nc1cc(Cl)cc([N+](=O)[O-])c1Br + O", "delta_h_kcal_per_mol": -21.6, "gibbs_energy_of_reaction_kcal_per_mol": -20.0}
{"reaction": "Cc1ncnnc1C(=O)Nc1cc(Cl)ccc1Br + Cl = Cc1ncnnc1C(=O)Nc1cc(Cl)ccc1Cl + Br", "delta_h_kcal_per_mol": 1.1, "gibbs_energy_of_reaction_kcal_per_mol": 1.1}
{"reaction": "Cc1ncnnc1C(=O)Nc1cc(Cl)ccc1Br + O[N+](=O)[O-] = Cc1ncnnc1C(=O)Nc1cc(Cl)c([N+](=O)[O-])cc1Br + O", "delta_h_kcal_per_mol": -22.4, "gibbs_energy_of_reaction_kcal_per_mol": -20.6}
{"reaction": "Cc1ncnnc1C(=O)Nc1cc(Cl)ccc1Br + ClCl = O=C(Nc1cc(Cl)ccc1Br)c1nncnc1CCl + Cl", "delta_h_kcal_per_mol": -23.7, "gibbs_energy_of_reaction_kcal_per_mol": -22.7}